## Electron affinities of radicals (computed, gas phase, 298.15 K, machine-learned potential, ±0.5 kcal/mol)

radical: anion | electron affinity (kcal/mol)
[C]#CCC1COCO1: [C-]#CCC1COCO1 | 72.6
[CH2]C(=O)NCCO[N+](=O)[O-]: [CH2-]C(=O)NCCO[N+](=O)[O-] | 44.1
CC(=O)[N]CCO[N+](=O)[O-]: CC(=O)[N-]CCO[N+](=O)[O-] | 73.5